Calculated vibrations (gas phase, harmonic)

**CCc1cc(C(C)C)nc(CO)n1, C10H16N2O**

Harmonic vibrations (cm^-1): 29, 41, 58, 104, 136, 152, 181, 186, 227, 244, 261, 277, 300, 311, 385, 427, 439, 489, 548, 600, 618, 688, 700, 795, 808, 858, 887, 937, 938, 956, 981, 1013, 1031, 1040, 1093, 1095, 1104, 1137, 1140, 1171, 1210, 1223, 1258, 1282, 1314, 1321, 1349, 1369, 1393, 1398, 1410, 1415, 1431, 1462, 1491, 1492, 1493, 1499, 1506, 1508, 1510, 1518, 1524, 1602, 1638, 3027, 3038, 3040, 3045, 3045, 3054, 3062, 3100, 3115, 3117, 3124, 3126, 3130, 3135, 3197, 3717
Zero-point energy: 157.4 kcal/mol
Entropy at 298.15 K (vibrations below 60 cm^-1 counted as 60): 490.8 J/(mol K)
Rotational constants (GHz): 0.979, 0.566, 0.401

**ClC[C@@H](Cl)CCC1CC1, C7H12Cl2**

Harmonic vibrations (cm^-1): 42, 52, 100, 125, 134, 180, 236, 303, 334, 387, 443, 472, 690, 760, 780, 790, 832, 845, 881, 927, 966, 1036, 1046, 1053, 1072, 1080, 1116, 1139, 1142, 1202, 1204, 1227, 1239, 1275, 1291, 1313, 1340, 1363, 1410, 1434, 1473, 1481, 1491, 1501, 1521, 3020, 3034, 3072, 3088, 3096, 3103, 3140, 3146, 3153, 3170, 3227, 3240
Zero-point energy: 111.8 kcal/mol
Entropy at 298.15 K (vibrations below 60 cm^-1 counted as 60): 430.1 J/(mol K)
Rotational constants (GHz): 1.391, 0.576, 0.422